**Electron affinities of radicals, calculated (isolated molecules, 298.15 K, ±0.5 kcal/mol)**

| radical | anion | electron affinity (kcal/mol) |
| --- | --- | --- |
| [CH2]C(=O)Nc1cscc1F | [CH2-]C(=O)Nc1cscc1F | 45.7 |
| CC(=O)[N]c1cscc1F | CC(=O)[N-]c1cscc1F | 65.9 |
| [CH2]C(=O)Nc1cscc1N | [CH2-]C(=O)Nc1cscc1N | 47.6 |
| CC(=O)[N]c1cscc1N | CC(=O)[N-]c1cscc1N | 60.7 |
| CC(=O)Nc1cscc1[NH] | CC(=O)Nc1cscc1[NH-] | 41.9 |
| [CH2]C(=O)Nc1cscc1NC(C)=O | [CH2-]C(=O)Nc1cscc1NC(C)=O | 58.2 |
| CC(=O)[N]c1cscc1NC(C)=O | CC(=O)[N-]c1cscc1NC(C)=O | 68.3 |
| [CH2]C(=O)Nc1cscc1OC(C)=O | [CH2-]C(=O)Nc1cscc1OC(C)=O | 45.1 |
| CC(=O)[N]c1cscc1OC(C)=O | CC(=O)[N-]c1cscc1OC(C)=O | 63.9 |
| [CH2]C(=O)Oc1cscc1NC(C)=O | [CH2-]C(=O)Oc1cscc1NC(C)=O | 62.4 |
| [CH2]C(=O)Nc1cscc1S(C)(=O)=O | [CH2-]C(=O)Nc1cscc1S(C)(=O)=O | 47.1 |
| CC(=O)[N]c1cscc1S(C)(=O)=O | CC(=O)[N-]c1cscc1S(C)(=O)=O | 74.7 |
| [CH2]S(=O)(=O)c1cscc1NC(C)=O | [CH2-]S(=O)(=O)c1cscc1NC(C)=O | 64.2 |
| [CH2]C(=O)Oc1cscc1-c1ccccc1 | [CH2-]C(=O)Oc1cscc1-c1ccccc1 | 52.7 |
| [CH2]C(=O)Oc1cscc1C(=O)O | [CH2-]C(=O)Oc1cscc1C(=O)O | 63.8 |
| CC(=O)Oc1cscc1C([O])=O | CC(=O)Oc1cscc1C(=O)[O-] | 89.7 |
| [CH2]C(=O)Oc1cscc1C=O | [CH2-]C(=O)Oc1cscc1C=O | 57.5 |
| [CH2]C(=O)Oc1cscc1CN | [CH2-]C(=O)Oc1cscc1CN | 53.9 |
| CC(=O)Oc1cscc1C[NH] | CC(=O)Oc1cscc1C[NH-] | 24.3 |
| [CH2]C(=O)Oc1cscc1Cc1ccccc1 | [CH2-]C(=O)Oc1cscc1Cc1ccccc1 | 52.5 |
| [CH2]C(=O)Oc1cscc1Cl | [CH2-]C(=O)Oc1cscc1Cl | 53.6 |
| [CH2]C(=O)Oc1cscc1F | [CH2-]C(=O)Oc1cscc1F | 53.1 |